**Effects of one substituent, calculated (isolated molecules, 298.15 K, from a machine-learned potential, ±0.02 eV)**

Bond dissociation enthalpy

substituent	molecule	product	bond dissociation enthalpy (eV)
tert-butyl	CC(Cc1ccccc1)CC(C)(C)C	CC([CH]c1ccccc1)CC(C)(C)C + [H]	3.779
isopropyl	CC(C)CC(C)Cc1ccccc1	CC(C)CC(C)[CH]c1ccccc1 + [H]	3.812
H	CC(C)Cc1ccccc1	CC(C)[CH]c1ccccc1 + [H]	3.845
bromo	CC(CBr)Cc1ccccc1	CC([CH]c1ccccc1)CBr + [H]	3.914
ethyl	CCCC(C)Cc1ccccc1	CCCC(C)[CH]c1ccccc1 + [H]	3.827
hydroxy	CC(CO)Cc1ccccc1	CC([CH]c1ccccc1)CO + [H]	3.801
mercapto	CC(CS)Cc1ccccc1	CC([CH]c1ccccc1)CS + [H]	3.855
methoxycarbonyl	COC(=O)CC(C)Cc1ccccc1	COC(=O)CC(C)[CH]c1ccccc1 + [H]	3.864
aminomethyl	CC(CCN)Cc1ccccc1	CC([CH]c1ccccc1)CCN + [H]	3.801
ethynyl	C#CCC(C)Cc1ccccc1	C#CCC(C)[CH]c1ccccc1 + [H]	3.885
trifluoromethyl	CC(Cc1ccccc1)CC(F)(F)F	CC([CH]c1ccccc1)CC(F)(F)F + [H]	3.856
phenyl	CC(Cc1ccccc1)Cc1ccccc1	CC([CH]c1ccccc1)Cc1ccccc1 + [H]	3.953
chloro	CC(CCl)Cc1ccccc1	CC([CH]c1ccccc1)CCl + [H]	3.897
methoxy	COCC(C)Cc1ccccc1	COCC(C)[CH]c1ccccc1 + [H]	3.858
methylsulfonyl	CC(Cc1ccccc1)CS(C)(=O)=O	CC([CH]c1ccccc1)CS(C)(=O)=O + [H]	3.900
formyl	CC(CC=O)Cc1ccccc1	CC([CH]c1ccccc1)CC=O + [H]	3.881
acetamido	CC(=O)NCC(C)Cc1ccccc1	CC(=O)NCC(C)[CH]c1ccccc1 + [H]	3.801
cyano	CC(CC#N)Cc1ccccc1	CC([CH]c1ccccc1)CC#N + [H]	3.894
amino	CC(CN)Cc1ccccc1	CC([CH]c1ccccc1)CN + [H]	3.818
carboxy	CC(CC(=O)O)Cc1ccccc1	CC([CH]c1ccccc1)CC(=O)O + [H]	3.875

Deprotonation enthalpy

substituent	molecule	product	deprotonation enthalpy (eV)
carboxy	CS(=O)(=O)C(O)C(=O)OCC(=O)O	CS(=O)(=O)C(O)C(=O)O[CH-]C(=O)O	15.099
methylsulfonyl	CS(=O)(=O)COC(=O)C(O)S(C)(=O)=O	CS(=O)(=O)[CH-]OC(=O)C(O)S(C)(=O)=O	15.219
acetyl	CC(=O)COC(=O)C(O)S(C)(=O)=O	CC(=O)[CH-]OC(=O)C(O)S(C)(=O)=O	14.951
methoxycarbonyl	COC(=O)COC(=O)C(O)S(C)(=O)=O	COC(=O)[CH-]OC(=O)C(O)S(C)(=O)=O	15.405
carbamoyl	CS(=O)(=O)C(O)C(=O)OCC(N)=O	CS(=O)(=O)C(O)C(=O)O[CH-]C(N)=O	15.527
formyl	CS(=O)(=O)C(O)C(=O)OCC=O	CS(=O)(=O)C(O)C(=O)O[CH-]C=O	14.894
cyano	CS(=O)(=O)C(O)C(=O)OCC#N	CS(=O)(=O)C(O)C(=O)O[CH-]C#N	15.189
nitro	CS(=O)(=O)C(O)C(=O)OC[N+](=O)[O-]	CS(=O)(=O)C(O)C(=O)O[CH-][N+](=O)[O-]	14.718

Proton affinity

substituent	molecule	product	proton affinity (eV)
carbamoyl	COC(=O)CNC(=O)CC(N)=O	COC(=O)CNC(=[OH+])CC(N)=O	9.661
carboxy	COC(=O)CNC(=O)CC(=O)O	COC(=O)CNC(=[OH+])CC(=O)O	9.322
tert-butyl	COC(=O)CNC(=O)CC(C)(C)C	COC(=O)CNC(=[OH+])CC(C)(C)C	9.507
cyano	COC(=O)CNC(=O)CC#N	COC(=O)CNC(=[OH+])CC#N	9.001
aminomethyl	COC(=O)CNC(=O)CCN	COC(=O)CNC(=[OH+])CCN	9.784
bromo	COC(=O)CNC(=O)CBr	COC(=O)CNC(=[OH+])CBr	9.084
mercapto	COC(=O)CNC(=O)CS	COC(=O)CNC(=[OH+])CS	9.237
sulfooxy	COC(=O)CNC(=O)COS(=O)(=O)O	COC(=O)CNC(=[OH+])COS(=O)(=O)O	8.934
methylsulfonyl	COC(=O)CNC(=O)CS(C)(=O)=O	COC(=O)CNC(=[OH+])CS(C)(=O)=O	9.183
acetamido	COC(=O)CNC(=O)CNC(C)=O	COC(=O)CNC(=[OH+])CNC(C)=O	9.602
vinyl	C=CCC(=O)NCC(=O)OC	C=CCC(=[OH+])NCC(=O)OC	9.396
trifluoromethyl	COC(=O)CNC(=O)CC(F)(F)F	COC(=O)CNC(=[OH+])CC(F)(F)F	9.107
hydroperoxy	COC(=O)CNC(=O)COO	COC(=O)CNC(=[OH+])COO	9.394
acetyl	COC(=O)CNC(=O)CC(C)=O	COC(=O)CNC(=[OH+])CC(C)=O	9.589
hydroxymethyl	COC(=O)CNC(=O)CCO	COC(=O)CNC(=[OH+])CCO	9.487
methoxy	COCC(=O)NCC(=O)OC	COCC(=[OH+])NCC(=O)OC	9.506
nitro	COC(=O)CNC(=O)C[N+](=O)[O-]	COC(=O)CNC(=[OH+])C[N+](=O)[O-]	9.027
ethynyl	C#CCC(=O)NCC(=O)OC	C#CCC(=[OH+])NCC(=O)OC	9.252
methylsulfinyl	COC(=O)CNC(=O)CS(C)=O	COC(=O)CNC(=[OH+])CS(C)=O	9.360
dimethoxyphosphoryloxy	COC(=O)CNC(=O)COP(=O)(OC)OC	COC(=O)CNC(=[OH+])COP(=O)(OC)OC	9.752